Tautomers (computed, isolated molecules, 298.15 K, from a machine-learned potential, ±0.6 kcal/mol):

tautomer A: tautomer B | ΔH (A to B) (kcal/mol) | ΔG (A to B) (kcal/mol) | B at equilibrium (%)
CC(=O)CC(=NO)c1ccc(Cl)cc1: CC(=O)C=C(NO)c1ccc(Cl)cc1 | 6.1 | 6.3 | <1
CC(=O)CC(=NO)c1ccc(Cl)cc1: CC(O)=CC(N=O)c1ccc(Cl)cc1 | 27.0 | 27.4 | <1
CC(=O)CC(=NO)c1ccc(Cl)cc1: C=C(O)CC(=NO)c1ccc(Cl)cc1 | 10.9 | 11.9 | <1
CC(=O)CC(=NO)c1ccc(Cl)cc1: C=C(O)C=C(NO)c1ccc(Cl)cc1 | 22.8 | 23.0 | <1